One bond to hydrogen stretched or pressed, calculated positions (Å) and forces (eV/Å, ±0.009). Atoms in the order of the SMILES, hydrogens last

molecule,bond,relaxed length (Å),length (Å),"force on H, away from its neighbour (eV/Å)",energy above the relaxed shape (eV)
C=C(CO/C=C\[SiH3])[N+](=O)[O-],Si7–H18,1.478,1.301,4.821,0.373
CC(C)(C)[C@H]1NC(=O)[C@@H]1C(C)(C)C,C13–H34,1.090,0.959,6.374,0.367

**C=C(CO/C=C\[SiH3])[N+](=O)[O-]**

C1: at (-1.740, -0.692, -0.038); force (-0.015, -0.014, -0.001)
C2: at (-0.784, -1.596, -0.208); force (0.011, -0.002, 0.006)
C3: at (0.690, -1.401, 0.006); force (0.014, -0.009, 0.004)
O4: at (0.963, -0.063, 0.369); force (-0.010, -0.027, 0.004)
C5: at (1.055, 0.813, -0.673); force (-0.005, 0.060, -0.002)
C6: at (0.964, 2.127, -0.466); force (0.047, 0.003, -0.061)
Si7: at (0.626, 2.840, 1.213); force (3.986, 1.714, -1.642)
N8: at (-1.153, -2.951, -0.637); force (-0.046, 0.022, 0.005)
O9: at (-2.325, -3.215, -0.840); force (0.011, 0.007, -0.002)
O10: at (-0.222, -3.741, -0.757); force (0.033, -0.026, -0.001)
H11: at (-2.770, -0.954, -0.219); force (0.000, 0.002, -0.001)
H12: at (-1.481, 0.303, 0.285); force (0.003, 0.006, -0.003)
H13: at (1.243, -1.682, -0.893); force (-0.005, 0.004, 0.014)
H14: at (1.040, -2.031, 0.820); force (-0.005, 0.008, -0.015)
H15: at (1.229, 0.354, -1.642); force (-0.001, -0.011, -0.012)
H16: at (1.102, 2.758, -1.334); force (0.009, -0.024, -0.004)
H17: at (1.705, 2.525, 2.169); force (0.065, 0.023, -0.011)
H18: at (-0.489, 2.364, 1.686); force (-4.131, -1.772, 1.744)
H19: at (0.502, 4.305, 1.094); force (0.040, 0.034, -0.022)

**CC(C)(C)[C@H]1NC(=O)[C@@H]1C(C)(C)C**

C1: at (-3.174, -0.072, -0.355); force (-0.027, 0.005, 0.006)
C2: at (-1.890, 0.330, 0.371); force (0.018, 0.007, 0.010)
C3: at (-1.779, -0.457, 1.674); force (0.014, 0.003, -0.013)
C4: at (-1.935, 1.826, 0.674); force (-0.035, -0.027, 0.014)
C5: at (-0.707, -0.045, -0.526); force (0.000, 0.003, -0.025)
N6: at (-0.614, 0.699, -1.788); force (-0.004, -0.003, 0.008)
C7: at (0.625, 1.221, -1.550); force (0.016, 0.013, 0.005)
O8: at (1.346, 1.935, -2.200); force (-0.012, -0.006, 0.002)
C9: at (0.716, 0.495, -0.194); force (-0.008, 0.011, -0.021)
C10: at (1.883, -0.490, -0.068); force (0.126, 0.068, 0.022)
C11: at (3.166, 0.329, 0.082); force (-0.016, -0.015, 0.051)
C12: at (1.688, -1.363, 1.169); force (0.023, -0.011, -0.044)
C13: at (2.001, -1.378, -1.306); force (4.972, 3.323, 0.804)
H14: at (-4.045, 0.123, 0.273); force (0.015, -0.005, -0.006)
H15: at (-3.300, 0.498, -1.277); force (0.003, 0.000, -0.003)
H16: at (-3.168, -1.134, -0.605); force (0.002, -0.002, 0.002)
H17: at (-1.762, -1.532, 1.484); force (-0.003, -0.007, 0.002)
H18: at (-0.871, -0.195, 2.217); force (0.004, 0.003, 0.004)
H19: at (-2.631, -0.242, 2.319); force (-0.014, 0.003, 0.007)
H20: at (-1.090, 2.142, 1.284); force (0.020, 0.006, 0.011)
H21: at (-2.845, 2.061, 1.227); force (0.015, -0.005, -0.008)
H22: at (-1.934, 2.415, -0.242); force (-0.002, 0.013, -0.023)
H23: at (-0.721, -1.126, -0.687); force (0.001, -0.020, -0.003)
H24: at (-1.213, 0.760, -2.595); force (0.007, 0.000, 0.009)
H25: at (0.727, 1.186, 0.649); force (0.000, 0.000, 0.003)
H26: at (3.306, 0.988, -0.773); force (0.004, 0.006, -0.013)
H27: at (4.029, -0.334, 0.161); force (-0.014, 0.010, -0.007)
H28: at (3.128, 0.943, 0.984); force (0.009, 0.013, 0.010)
H29: at (0.788, -1.974, 1.089); force (-0.012, -0.010, 0.011)
H30: at (2.540, -2.034, 1.292); force (-0.008, 0.006, 0.004)
H31: at (1.607, -0.753, 2.070); force (-0.008, 0.010, 0.016)
H32: at (2.845, -2.059, -1.188); force (0.079, 0.069, 0.008)
H33: at (2.175, -0.782, -2.203); force (0.088, 0.051, 0.028)
H34: at (1.215, -1.910, -1.441); force (-5.249, -3.511, -0.869)